Geometry and vibrations, computed (gas phase, Å, at the energy minimum)

CC[C@H]1C[C@@H](C(=O)Oc2ccn[nH]2)[C@H](C)[C@]2(CCO)CC[C@@H]12, C17H26N2O3:

48
C17H26N2O3
C -0.2501 2.5587 3.5691
C -0.1185 2.3426 2.0673
C -0.6108 0.9674 1.6254
C -0.8451 0.9141 0.0959
C -0.7248 -0.5173 -0.4835
C -1.1462 -0.4524 -1.9269
O -0.4259 -0.2259 -2.8647
O -2.4883 -0.6318 -2.0384
C -3.1234 -0.5163 -3.2450
C -4.4695 -0.6805 -3.4603
C -4.6086 -0.4457 -4.8415
N -3.4498 -0.1628 -5.4247
N -2.5469 -0.2101 -4.4249
C 0.6864 -1.1522 -0.3608
C 0.5676 -2.6691 -0.3772
C 1.3679 -0.5796 0.8956
C 2.3362 0.5496 0.5131
C 3.5783 0.0471 -0.2111
O 4.4508 1.1123 -0.5596
C 2.0220 -1.4229 2.0388
C 1.3290 -0.4757 3.0567
C 0.2975 -0.2122 1.9437
H 0.1288 3.5367 3.8622
H 0.3002 1.8045 4.1300
H -1.2953 2.4994 3.8742
H -0.7012 3.1051 1.5430
H 0.9179 2.4833 1.7562
H -1.5758 0.7985 2.1153
H -1.8351 1.3106 -0.1365
H -0.1263 1.5576 -0.4137
H -1.4541 -1.1456 0.0320
H -5.2174 -0.9275 -2.7307
H -5.5065 -0.4708 -5.4339
H -1.5699 -0.0478 -4.5839
H 1.2423 -0.8474 -1.2485
H 1.5496 -3.1407 -0.3573
H 0.0027 -3.0300 0.4843
H 0.0508 -3.0060 -1.2774
H 2.6706 1.0987 1.3945
H 1.8400 1.2718 -0.1391
H 4.1639 -0.6036 0.4341
H 3.3068 -0.5306 -1.0989
H 4.0012 1.6689 -1.1979
H 1.6042 -2.4262 2.0990
H 3.1076 -1.4841 2.0653
H 0.9666 -0.9052 3.9883
H 1.9511 0.3888 3.2789
H -0.3505 -1.0958 1.9737

Frequencies (harmonic, cm-1): 17, 29, 38, 61, 70, 75, 97, 115, 125, 136, 165, 183, 197, 203, 240, 263, 270, 272, 282, 285, 307, 330, 337, 359, 373, 382, 427, 455, 497, 520, 545, 580, 614, 644, 666, 674, 708, 735, 748, 780, 785, 788, 802, 803, 860, 890, 893, 915, 927, 932, 949, 965, 977, 994, 1015, 1021, 1038, 1044, 1048, 1054, 1058, 1072, 1081, 1090, 1101, 1117, 1118, 1142, 1150, 1158, 1181, 1191, 1205, 1224, 1237, 1246, 1250, 1258, 1279, 1289, 1291, 1310, 1315, 1321, 1328, 1331, 1350, 1359, 1373, 1376, 1385, 1399, 1403, 1411, 1416, 1418, 1429, 1432, 1444, 1486, 1490, 1498, 1503, 1506, 1506, 1507, 1515, 1518, 1522, 1524, 1610, 1790, 2989, 3009, 3024, 3025, 3027, 3036, 3039, 3048, 3054, 3068, 3070, 3075, 3078, 3086, 3095, 3096, 3111, 3112, 3115, 3121, 3125, 3139, 3258, 3287, 3683, 3842
Zero-point energy: 11.383 eV
Entropy at 298.15 K (vibrations below 60 cm^-1 counted as 60): 639.6 J/(mol K)
Rotational constants (GHz): 0.462, 0.147, 0.132

O=S(=O)(Nc1ncsn1)[C@H]1CCCC[C@H](Oc2ccncc2)C1, C14H18N4O3S2:

41
C14H18N4O3S2
O -1.6887 -3.0580 0.6457
S -1.7562 -1.7963 -0.0196
O -2.6912 -1.5522 -1.0645
N -2.0244 -0.7206 1.2223
C -2.7674 0.4467 1.1883
N -3.3705 0.8103 2.3634
C -3.9763 1.9476 2.1582
S -3.7959 2.5058 0.5593
N -2.8695 1.2131 0.1303
C -0.1130 -1.3813 -0.5793
C 0.4357 -2.5555 -1.3835
C 1.8832 -2.3477 -1.8233
C 2.0606 -1.2544 -2.8770
C 2.2278 0.1677 -2.3464
C 1.2122 0.6712 -1.3184
O 1.8457 0.5515 -0.0314
C 1.2738 1.1654 1.0313
C 1.7347 0.7800 2.2899
C 1.1864 1.3770 3.4118
N 0.2301 2.3137 3.3759
C -0.1880 2.6738 2.1639
C 0.2868 2.1444 0.9672
C -0.1419 -0.0424 -1.3154
H -2.0334 -1.1804 2.1211
H -4.5377 2.4693 2.9170
H 0.4519 -1.2878 0.3497
H -0.1906 -2.7109 -2.2662
H 0.3641 -3.4549 -0.7735
H 2.2330 -3.2940 -2.2380
H 2.5107 -2.1366 -0.9534
H 2.9457 -1.4739 -3.4759
H 1.2158 -1.2955 -3.5696
H 2.2087 0.8490 -3.1987
H 3.2117 0.2746 -1.8878
H 1.0419 1.7329 -1.5090
H 2.5031 0.0254 2.3730
H 1.5281 1.0851 4.3963
H -0.9599 3.4338 2.1320
H -0.1278 2.4939 0.0352
H -0.8864 0.6064 -0.8578
H -0.4730 -0.1962 -2.3435

Frequencies (harmonic, cm-1): 15, 28, 36, 42, 67, 74, 106, 118, 140, 150, 177, 210, 226, 257, 265, 287, 307, 308, 334, 348, 386, 398, 402, 419, 470, 471, 495, 501, 542, 554, 592, 606, 650, 656, 671, 726, 745, 758, 770, 780, 823, 833, 848, 854, 855, 860, 871, 874, 885, 911, 940, 970, 971, 979, 1000, 1008, 1032, 1035, 1052, 1063, 1076, 1106, 1112, 1144, 1166, 1188, 1198, 1227, 1234, 1236, 1250, 1265, 1276, 1294, 1304, 1309, 1320, 1337, 1360, 1363, 1380, 1394, 1397, 1402, 1409, 1411, 1427, 1437, 1448, 1482, 1490, 1494, 1496, 1499, 1514, 1531, 1568, 1618, 1638, 3027, 3031, 3035, 3036, 3050, 3067, 3073, 3080, 3083, 3094, 3106, 3120, 3161, 3177, 3209, 3226, 3237, 3594
Zero-point energy: 8.862 eV
Entropy at 298.15 K (vibrations below 60 cm^-1 counted as 60): 615.3 J/(mol K)
Rotational constants (GHz): 0.311, 0.207, 0.160

C[C@H](Cc1ccc(C#N)cc1)OC(=O)CC(=O)O, C13H13NO4:

31
C13H13NO4
C 1.4825 1.4540 -2.8751
C 0.6386 1.0169 -1.6995
C 0.9465 1.7908 -0.4251
C 0.1336 1.3031 0.7417
C -1.1905 1.7152 0.9024
C -1.9703 1.2220 1.9371
C -1.4226 0.3018 2.8344
C -2.2252 -0.2195 3.9031
N -2.8764 -0.6508 4.7585
C -0.0983 -0.1161 2.6884
C 0.6669 0.3847 1.6445
O 0.9095 -0.3662 -1.3809
C 0.2189 -1.2868 -2.0723
O -0.4967 -1.0473 -3.0063
C 0.4659 -2.6561 -1.4827
C 0.1479 -2.6500 -0.0071
O 0.9064 -2.9486 0.8745
O -1.1189 -2.2514 0.2035
H 2.5404 1.3292 -2.6462
H 1.2962 2.5044 -3.0956
H 1.2353 0.8673 -3.7562
H -0.4216 1.0927 -1.9425
H 2.0111 1.6958 -0.2063
H 0.7408 2.8451 -0.6165
H -1.6175 2.4273 0.2083
H -2.9951 1.5414 2.0570
H 0.3202 -0.8334 3.3796
H 1.6847 0.0415 1.5200
H -0.1737 -3.3663 -1.9994
H 1.5100 -2.9320 -1.6015
H -1.2485 -2.2087 1.1603

Frequencies (harmonic, cm-1): 23, 33, 42, 59, 73, 77, 86, 132, 152, 160, 193, 236, 243, 280, 347, 380, 394, 408, 419, 445, 474, 514, 532, 547, 570, 577, 648, 656, 657, 713, 752, 785, 829, 838, 855, 861, 908, 913, 942, 974, 977, 991, 998, 1040, 1073, 1124, 1138, 1154, 1163, 1199, 1217, 1219, 1236, 1242, 1283, 1316, 1321, 1327, 1349, 1385, 1392, 1397, 1419, 1444, 1463, 1483, 1497, 1510, 1547, 1611, 1660, 1803, 1828, 2279, 3046, 3049, 3075, 3100, 3102, 3126, 3145, 3166, 3178, 3193, 3209, 3210, 3758
Zero-point energy: 6.582 eV
Entropy at 298.15 K (vibrations below 60 cm^-1 counted as 60): 561.3 J/(mol K)
Rotational constants (GHz): 0.641, 0.316, 0.248

NC(=O)[C@H](C[C@H](C=O)[C@H]1CC[C@H]2N[C@H]2C1)c1nnc[nH]1, C13H19N5O2:

39
C13H19N5O2
N -1.1723 3.7092 1.4448
C -1.2502 2.6630 2.2919
O -2.0864 2.5889 3.1828
C -0.2174 1.5857 2.0005
C -0.6479 0.7735 0.7524
C 0.5608 0.2834 -0.0327
C 1.2247 1.4384 -0.7372
O 0.8534 2.5920 -0.6596
C 0.2231 -0.8382 -1.0347
C -0.5405 -0.3359 -2.2588
C -1.0860 -1.5112 -3.0618
C -0.0062 -2.5025 -3.4046
N 1.2350 -1.9261 -3.9398
C 1.2427 -2.5581 -2.6060
C 1.4748 -1.6232 -1.4392
C 0.0483 0.6700 3.1471
N 1.0732 -0.1447 3.2144
N 0.9358 -0.8812 4.3776
C -0.1630 -0.4746 4.9560
N -0.7639 0.4955 4.2189
H -0.5434 3.6765 0.6578
H -1.8834 4.4156 1.4952
H 0.7180 2.0927 1.7675
H -1.2724 1.3949 0.1104
H -1.2482 -0.0773 1.0758
H 1.2979 -0.1197 0.6749
H 2.0986 1.1945 -1.3610
H -0.4358 -1.5328 -0.5020
H -1.3673 0.3075 -1.9530
H 0.1211 0.2595 -2.8921
H -1.8545 -2.0222 -2.4752
H -1.5600 -1.1594 -3.9797
H -0.3447 -3.4317 -3.8468
H 1.6422 -2.5528 -4.6228
H 1.7305 -3.5221 -2.5380
H 2.2832 -0.9423 -1.7136
H 1.8211 -2.1945 -0.5763
H -0.5499 -0.8432 5.8885
H -1.5906 1.0531 4.3785

Frequencies (harmonic, cm-1): 31, 35, 42, 56, 73, 80, 109, 140, 147, 178, 195, 221, 226, 259, 307, 331, 353, 359, 383, 388, 407, 428, 462, 537, 551, 616, 623, 648, 659, 689, 732, 758, 762, 781, 785, 796, 826, 843, 866, 891, 905, 935, 939, 963, 970, 975, 990, 1004, 1033, 1041, 1049, 1059, 1094, 1096, 1099, 1127, 1131, 1144, 1161, 1169, 1192, 1214, 1216, 1235, 1252, 1261, 1270, 1290, 1305, 1307, 1326, 1348, 1367, 1372, 1388, 1393, 1400, 1415, 1417, 1429, 1434, 1452, 1470, 1484, 1489, 1490, 1497, 1528, 1578, 1640, 1743, 1749, 2974, 2999, 3007, 3027, 3038, 3040, 3054, 3074, 3084, 3088, 3093, 3107, 3141, 3153, 3279, 3525, 3553, 3581, 3708
Zero-point energy: 8.923 eV
Entropy at 298.15 K (vibrations below 60 cm^-1 counted as 60): 579.4 J/(mol K)
Rotational constants (GHz): 0.572, 0.189, 0.161

C[C@H](CS(C)(=O)=O)OC(=O)CCC#N, C8H13NO4S:

27
C8H13NO4S
C -2.8336 0.5710 0.4937
C -1.4807 0.3777 -0.1561
C -1.6132 -0.3802 -1.4683
S -0.1193 -0.6920 -2.3900
C 0.5422 0.9068 -2.7292
O 0.8092 -1.3875 -1.5437
O -0.5294 -1.2840 -3.6287
O -0.6824 -0.4008 0.7490
C 0.5918 -0.0139 0.9272
O 1.0615 1.0096 0.4998
C 1.3560 -1.0447 1.7084
C 2.6127 -0.4557 2.3381
C 2.2833 0.5016 3.3948
N 1.9860 1.2407 4.2322
H -2.7199 1.0985 1.4377
H -3.4850 1.1536 -0.1559
H -3.3013 -0.3933 0.6857
H -0.9895 1.3370 -0.3080
H -2.0168 -1.3793 -1.2943
H -2.2820 0.1468 -2.1487
H -0.1996 1.4959 -3.2618
H 1.4015 0.7243 -3.3711
H 0.8532 1.3735 -1.7983
H 0.7036 -1.4984 2.4508
H 1.6269 -1.8175 0.9874
H 3.2234 -1.2468 2.7689
H 3.2014 0.0570 1.5801

Frequencies (harmonic, cm-1): 20, 43, 74, 81, 108, 125, 159, 170, 209, 221, 236, 248, 272, 298, 304, 352, 363, 402, 451, 466, 488, 536, 562, 594, 678, 712, 802, 844, 851, 891, 899, 957, 981, 986, 992, 1021, 1061, 1082, 1136, 1159, 1181, 1203, 1229, 1246, 1270, 1292, 1358, 1368, 1372, 1375, 1402, 1420, 1425, 1438, 1461, 1470, 1473, 1476, 1497, 1507, 1795, 2300, 3050, 3057, 3061, 3071, 3082, 3101, 3125, 3127, 3135, 3137, 3143, 3163, 3175
Zero-point energy: 5.816 eV
Entropy at 298.15 K (vibrations below 60 cm^-1 counted as 60): 519.3 J/(mol K)
Rotational constants (GHz): 1.105, 0.357, 0.309